Reaction enthalpies from bond strengths (computed, gas phase, 298.15 K, bond dissociation enthalpies in kJ/mol, ±2 kJ/mol)

CS(=O)CCOC=O + ClCl (chlorine) → CS(=O)CCCl + O=COCl
Broken: C-O in CS(=O)CCOC=O 375.7, Cl-Cl in ClCl (chlorine) 242.0
Formed: C-Cl in CS(=O)CCCl 344.0, O-Cl in O=COCl 207.0
ΔH = 617.7 - 551.0 = 66.7 kJ/mol

O=CCCOC=O + OO (hydrogen peroxide) → O=CCO + O=COCO
Broken: C-C in O=CCCOC=O 344.7, O-O in OO (hydrogen peroxide) 209.5
Formed: C-O in O=CCO 369.5, C-O in O=COCO 420.0
ΔH = 554.2 - 789.5 = -235.3 kJ/mol